Computed enthalpies of isomers (isolated molecules, 298.15 K)

**C9H9F3S2 (±0.2 kcal/mol)**

isomer	relative enthalpy (kcal/mol)
C#C[C@@]12C[C@@H](C(F)(F)F)[C@H]1CSCS2	9.2
C#C[C@@]12C[C@H](C(F)(F)F)[C@@H]1CSCS2	3.3
C#C[C@@]12C[C@@H](C(F)(F)F)[C@@H]1CSCS2	0.0
C#C[C@@]12C[C@H](C(F)(F)F)[C@H]1CSCS2	3.9

**C7H8BN3O4 (±0.7 kcal/mol)**

isomer	relative enthalpy (kcal/mol)
CC(=O)Nc1c(C=O)cnnc1B(O)O	0.0
CC(=O)[C@@H]1c2n[nH]nc2[C@H]1C(=O)B(O)O	55.9

**C7H9NO (±0.4 kcal/mol)**

isomer	relative enthalpy (kcal/mol)
CC#C[C@@](O)(C#N)CC	32.4
CC(=O)/C=C(/C)CC#N	0.0
N#CC/C(O)=C/C1CC1	21.0
C=CC/C(O)=C/CC#N	15.0
CC#C/C=C(\C)C(N)=O	14.5
C=CC=C=CCC(N)=O	20.8
C/C(=C\CC#N)[C@@H]1CO1	31.2
C=C/C=C(\O)CCC#N	11.3

**C12H13NO (±0.6 kcal/mol)**

isomer	relative enthalpy (kcal/mol)
C=CCC(=O)/N=C/c1ccc(C)cc1	10.5
CN(C)c1ccc(-c2ccccc2)o1	12.3
N#C[C@@H]1CCC[C@@H](c2ccccc2)O1	3.9
NC(=O)/C=C/C=C/Cc1ccccc1	0.0
C#Cc1cccc(C(=O)NCCC)c1	19.8
N#C[C@@](O)(CC1CC1)c1ccccc1	21.5

**C11H10N6O7 (±0.3 kcal/mol)**

isomer	relative enthalpy (kcal/mol)
C=CNN[C@@]1(OC(=O)O)C[C@]1(C(=O)O)C(=O)Nc1nc(C#N)no1	2.2
C=CNN[C@@]1(OC(=O)O)C[C@@]1(C(=O)O)C(=O)Nc1nc(C#N)no1	0.0

**C10H12ClN (±0.2 kcal/mol)**

isomer	relative enthalpy (kcal/mol)
C/N=C(/Cl)Cc1ccc(C)cc1	5.4
C/N=C(\Cl)Cc1ccc(C)cc1	0.0

**C12H13BN2O4S2 (±0.3 kcal/mol)**

isomer	relative enthalpy (kcal/mol)
O=S(=O)(N[C@@H](B(O)O)[C@H]1Cc2sccc21)c1ccccn1	0.0
O=S(=O)(N[C@@H](B(O)O)[C@@H]1Cc2sccc21)c1ccccn1	5.0

**C17H17NO3S2 (±0.3 kcal/mol)**

isomer	relative enthalpy (kcal/mol)
O=[N+]([O-])c1cccc2cc([C@@H](O)[C@]34CCS[C@H]3SCC4)ccc12	0.0
O=[N+]([O-])c1cccc2cc([C@@H](O)[C@]34CCS[C@@H]3SCC4)ccc12	10.5